Calculated vibrations of CS[C@@H]1SC[C@@H]2CC[C@@H]3CCC[C@H]3C[C@@H]21, C13H22S2 (gas phase, harmonic)

Vibrational wavenumbers, cm⁻¹: 59, 66, 78, 97, 110, 167, 194, 202, 220, 223, 258, 291, 306, 315, 336, 374, 467, 482, 512, 557, 599, 610, 660, 714, 732, 746, 762, 791, 823, 849, 856, 866, 892, 934, 944, 953, 976, 977, 996, 1011, 1013, 1022, 1052, 1074, 1081, 1102, 1113, 1120, 1147, 1165, 1172, 1193, 1210, 1220, 1232, 1262, 1266, 1275, 1295, 1297, 1300, 1317, 1325, 1340, 1345, 1349, 1355, 1357, 1362, 1365, 1393, 1402, 1407, 1418, 1473, 1485, 1490, 1491, 1494, 1495, 1497, 1510, 1515, 2990, 3000, 3015, 3016, 3022, 3024, 3036, 3038, 3041, 3046, 3052, 3056, 3059, 3060, 3066, 3089, 3089, 3096, 3104, 3120, 3123, 3145
Zero-point energy: 868 kJ/mol
Entropy at 298.15 K (vibrations below 60 cm^-1 counted as 60): 508.0 J/(mol K)
Rotational constants (GHz): 0.833, 0.346, 0.286